A relaxed molecule: calculated positions (Å); atoms in the order of the SMILES, hydrogens last

N#CC[C@H](CN)c1ccncc1

atom,x (Å),y (Å),z (Å)
N1,-1.208,-0.078,4.146
C2,-0.547,0.056,3.207
C3,0.248,0.223,1.992
C4,-0.646,0.187,0.744
C5,-1.282,-1.198,0.570
N6,-0.256,-2.220,0.388
C7,0.108,0.588,-0.498
C8,-0.526,1.338,-1.487
C9,0.163,1.661,-2.648
N10,1.423,1.293,-2.891
C11,2.027,0.578,-1.941
C12,1.424,0.205,-0.745
H13,0.974,-0.587,1.948
H14,0.785,1.169,2.053
H15,-1.460,0.902,0.884
H16,-1.999,-1.145,-0.255
H17,-1.841,-1.435,1.476
H18,0.084,-2.220,-0.565
H19,-0.636,-3.138,0.568
H20,-1.546,1.673,-1.353
H21,-0.318,2.247,-3.421
H22,3.050,0.284,-2.145
H23,1.982,-0.381,-0.028

Bonds of each atom but hydrogen, with their lengths:
N1: C2 1.156
C2: N1 1.156, C3 1.462
C3: C2 1.462, C4 1.536, H13 1.089, H14 1.089
C4: C3 1.536, C5 1.534, C7 1.507, H15 1.092
C5: C4 1.534, N6 1.460, H16 1.094, H17 1.091
N6: C5 1.460, H18 1.012, H19 1.010
C7: C4 1.507, C8 1.394, C12 1.393
C8: C7 1.394, C9 1.388, H20 1.082
C9: C8 1.388, N10 1.335, H21 1.083
N10: C9 1.335, C11 1.334
C11: N10 1.334, C12 1.390, H22 1.084
C12: C7 1.393, C11 1.390, H23 1.081

C4 [C@H]: H15, C5, C7 anticlockwise seen from C3